Enthalpies of isomers (computed, isolated molecules, 298.15 K):

**C11H11NS (±0.6 kcal/mol)**

isomer	relative enthalpy (kcal/mol)
CSc1cccc(/C=C/CC#N)c1	11.2
CSC/C=C/c1cccc(C#N)c1	10.1
c1csc(CCc2ccncc2)c1	0.0

**C8H13N (±0.19 kcal/mol)**

isomer	relative enthalpy (kcal/mol)
CC(C)(C)/C=C\CC#N	5.1
CC(C)(C)/C=C/CC#N	0.0

**C11H9NS (±0.6 kcal/mol)**

isomer	relative enthalpy (kcal/mol)
C#CCSCc1ccc(C#N)cc1	44.5
CC#Cc1ccc(-c2cccs2)[nH]1	37.2
C#Cc1cc2cccc(SC)c2[nH]1	32.2
C#Cc1cccc2cc(SC)[nH]c12	32.0
N#Cc1ccc(/C=C/C=C/S)cc1	22.0
C=Cc1ccc(-c2ccncc2)s1	13.9
C(=C\c1cccs1)/c1ccncc1	13.4
Sc1cccnc1-c1ccccc1	0.0